Distorted molecules: calculated positions (Å) and forces (meV/Å, ±9); atoms in the order of the SMILES, hydrogens last

## C/N=C(/CC(F)(F)F)OC(F)(F)F

Energy above the relaxed shape: 276 meV

atom x y z Fx Fy Fz
C1 -1.546 0.307 -2.123 -687 1406 -588
N2 -0.496 0.900 -1.319 528 -1413 2547
C3 -0.148 0.306 -0.217 -532 650 -2396
C4 0.975 0.854 0.621 -95 -666 -1105
C5 2.283 0.170 0.335 2024 -674 -77
F6 3.281 0.697 1.157 -1471 -671 -1239
F7 2.707 0.284 -0.950 -473 428 1177
F8 2.250 -1.160 0.559 -124 789 254
O9 -0.678 -0.965 0.118 167 724 725
C10 -1.119 -1.135 1.404 -992 287 -618
F11 -0.161 -1.394 2.275 74 141 -50
F12 -1.960 -2.155 1.382 214 53 136
F13 -1.805 -0.047 1.839 669 -593 -193
H14 -1.115 -0.058 -3.039 277 -256 -297
H15 -2.237 1.126 -2.439 556 -527 317
H16 -2.136 -0.461 -1.665 -77 -464 413
H17 1.086 1.876 0.347 85 794 -65
H18 0.783 0.754 1.656 -142 -6 1059

## CN(C)/C(=C\c1ccc(C#N)cc1)C1CC1

Energy above the relaxed shape: 569 meV

atom x y z Fx Fy Fz
C1 1.801 2.536 -0.073 -1776 697 2134
N2 0.903 1.409 0.278 706 1006 451
C3 0.405 1.570 1.648 -772 -795 119
C4 1.218 0.133 -0.166 2302 1320 -540
C5 0.419 -0.910 -0.105 -2427 -1385 669
C6 -1.031 -0.961 0.233 175 -982 -10
C7 -1.610 -2.218 0.631 1541 2347 -784
C8 -2.953 -2.283 0.885 -661 -2285 506
C9 -3.787 -1.195 0.765 764 1900 -891
C10 -5.179 -1.304 0.995 630 49 -17
N11 -6.311 -1.376 1.183 -1136 -83 180
C12 -3.229 0.058 0.312 -795 -2563 1001
C13 -1.896 0.137 0.064 1104 466 -25
C14 2.595 -0.013 -0.797 -1155 1382 1707
C15 2.950 -1.109 -1.652 -538 -2958 -1622
C16 2.734 0.243 -2.259 1752 255 -241
H17 2.025 2.535 -1.083 623 -239 -1854
H18 1.186 3.466 0.093 707 -803 14
H19 2.712 2.617 0.549 -338 -217 -217
H20 1.189 1.857 2.364 74 -15 -305
H21 -0.374 2.346 1.662 186 -218 88
H22 -0.042 0.612 2.012 346 879 -377
H23 0.860 -1.865 -0.296 125 -377 -207
H24 -0.916 -3.037 0.697 -256 -434 157
H25 -3.373 -3.277 1.155 179 947 -107
H26 -3.853 0.893 0.210 -785 975 -180
H27 -1.498 1.102 -0.234 116 -257 -61
H28 3.404 0.387 -0.212 90 127 282
H29 3.952 -1.544 -1.595 -389 370 -45
H30 2.162 -1.877 -1.916 1051 1014 469
H31 1.860 0.397 -2.820 -963 70 -556
H32 3.619 0.785 -2.617 -485 -193 261

## N#Cc1ccc(/N=C\C=C\Cl)cc1

Energy above the relaxed shape: 583 meV

atom x y z Fx Fy Fz
N1 2.819 3.097 3.128 -3637 -4941 -6382
C2 2.296 2.386 2.210 3580 4858 6269
C3 1.706 1.586 1.177 80 96 158
C4 1.768 0.193 1.251 -9 -70 -20
C5 1.188 -0.579 0.257 16 11 32
C6 0.542 0.033 -0.820 1 -20 -24
N7 0.003 -0.735 -1.867 -9 5 9
C8 -1.077 -1.393 -1.682 9 -1 4
C9 -1.901 -1.410 -0.478 -12 5 4
C10 -3.005 -2.161 -0.448 10 10 16
Cl11 -4.045 -2.236 0.911 6 -2 -13
C12 0.503 1.426 -0.905 4 16 36
C13 1.070 2.199 0.095 -42 25 -72
H14 2.267 -0.276 2.086 8 -3 12
H15 1.237 -1.658 0.303 -3 4 -3
H16 -1.430 -1.991 -2.519 0 -1 -2
H17 -1.618 -0.807 0.373 -3 -5 -7
H18 -3.322 -2.776 -1.278 -4 -6 -4
H19 0.022 1.890 -1.753 -4 4 -13
H20 1.028 3.277 0.041 6 14 1

## N#CCC[C@H](F)c1ccc(N)cc1

Energy above the relaxed shape: 1075 meV

atom x y z Fx Fy Fz
N1 0.544 0.982 -3.854 2876 -796 -3145
C2 -0.246 1.180 -3.082 -3574 1288 4916
C3 -1.204 1.403 -1.888 -713 -2546 -3669
C4 -1.931 0.006 -1.652 1941 1229 2053
C5 -0.972 -1.128 -1.234 109 -280 -1424
F6 -1.799 -2.239 -0.901 632 716 -377
C7 -0.115 -0.773 -0.090 -972 22 3753
C8 1.237 -0.485 -0.175 -1166 710 -2292
C9 1.962 -0.029 0.858 615 -289 4527
C10 1.429 -0.059 2.238 2179 720 -2268
N11 2.247 0.273 3.362 -3064 -1977 -813
C12 0.104 -0.383 2.357 -1285 36 1255
C13 -0.677 -0.683 1.254 -759 -1124 -2282
H14 -1.974 2.080 -2.280 381 151 633
H15 -0.668 1.713 -1.042 600 646 984
H16 -2.617 0.175 -0.828 -194 -129 123
H17 -2.459 -0.279 -2.494 -1057 -483 -1724
H18 -0.291 -1.422 -2.107 -1107 214 1033
H19 1.604 -0.344 -1.180 573 -469 -202
H20 3.014 0.172 0.784 244 277 -349
H21 3.004 0.834 3.154 1541 1379 -319
H22 1.627 0.606 4.082 527 278 343
H23 -0.379 -0.362 3.358 397 -91 -757
H24 -1.754 -0.988 1.376 1275 516 4

## C=CC[C@H]1O[C@H]1[C@@H]1CO1

Energy above the relaxed shape: 8435 meV

atom x y z Fx Fy Fz
C1 0.580 -2.375 1.914 -2669 -12217 4390
C2 0.317 -1.380 1.314 -6131 2958 -7730
C3 -0.736 -1.210 0.197 -12367 -4483 24406
C4 -0.323 -0.957 -0.860 9782 5245 -23522
O5 -1.082 -0.024 -1.796 -3503 -4133 -1816
C6 0.034 0.550 -1.446 575 -4389 3213
C7 -0.252 1.539 -0.540 4079 5170 1272
C8 0.474 2.791 -0.835 2082 2006 -2930
O9 1.067 2.126 0.169 -415 -2923 746
H10 1.124 -2.488 2.774 1819 23 1601
H11 -0.243 -3.298 1.826 2469 1894 -194
H12 0.734 -0.580 1.515 4341 7813 1584
H13 -1.501 -2.089 0.433 1536 696 -1286
H14 -1.656 -0.427 0.672 2844 -1253 -1294
H15 0.350 -1.861 -1.357 -1780 2648 397
H16 0.810 0.563 -2.097 2344 461 -1846
H17 -1.048 1.527 0.116 -1428 -83 945
H18 1.241 2.905 -1.882 -2635 -424 2675
H19 0.188 3.733 -0.435 -941 991 -610

## CC#CC/C(=N/C)c1ccc(C(F)(F)F)cc1

Energy above the relaxed shape: 10903 meV

atom x y z Fx Fy Fz
C1 1.846 0.213 -3.875 -2312 -3974 -534
C2 2.039 0.273 -2.431 483 -163 718
C3 2.241 0.282 -1.229 881 -1381 1348
C4 2.667 0.051 0.327 6942 3655 -6184
C5 1.656 -0.614 0.975 -4312 5500 -3258
N6 1.675 -1.631 1.547 4583 -5139 5172
C7 0.854 -2.139 2.499 8640 -9749 -2381
C8 0.336 -0.038 0.665 3222 -4496 -406
C9 -0.102 0.985 1.190 -3227 14242 6180
C10 -1.399 1.695 1.052 69 -9148 -5014
C11 -2.453 1.005 0.308 9806 -6033 2454
C12 -3.745 1.254 0.168 -7144 8001 -746
F13 -4.181 2.306 1.133 809 -2377 -1529
F14 -4.678 0.351 0.209 672 26 -648
F15 -3.908 2.175 -1.103 37 -2824 2338
C16 -1.995 -0.507 0.057 -1652 4506 -704
C17 -0.657 -0.818 0.298 -5432 -5377 -5624
H18 2.393 0.952 -4.415 528 45 -525
H19 1.920 -1.021 -4.305 589 3716 1197
H20 0.750 0.314 -4.085 846 470 124
H21 2.854 1.305 0.422 -470 -3618 1160
H22 3.793 -0.623 0.351 -3367 2323 -15
H23 1.286 -2.499 3.448 717 931 -400
H24 -0.005 -1.919 2.655 -10693 3575 1266
H25 0.867 -3.319 1.971 -1004 2423 1712
H26 0.530 1.706 1.881 -606 -1658 -1507
H27 -1.662 2.503 1.468 -1132 6188 3267
H28 -2.742 -1.079 -0.595 1561 298 1404
H29 -0.546 -1.744 -0.307 964 37 1132

## C=Cc1nccc(CN)n1

Energy above the relaxed shape: 1550 meV

atom x y z Fx Fy Fz
C1 -3.477 -1.642 -0.038 520 177 -2131
C2 -2.461 -0.977 -0.672 -1029 -1777 4367
C3 -1.186 -0.635 -0.052 -699 -1214 2645
N4 -1.035 -1.063 1.325 1147 1086 -3274
C5 0.195 -0.762 1.766 -2589 -953 2368
C6 1.129 -0.041 1.128 2199 772 -1046
C7 0.847 0.299 -0.152 764 2667 -3557
C8 1.782 1.176 -1.144 2163 -4332 6828
N9 2.831 1.766 -0.310 1852 -4255 -2749
N10 -0.309 0.041 -0.773 -349 -768 652
H11 -4.393 -1.884 -0.621 732 395 609
H12 -3.358 -2.103 0.907 95 -85 806
H13 -2.654 -0.621 -1.579 -396 1441 -3712
H14 0.364 -1.001 2.808 32 -331 79
H15 2.095 0.230 1.535 -178 -104 149
H16 1.261 1.836 -1.604 -3771 3940 -3076
H17 2.205 0.463 -1.781 718 -833 -1147
H18 3.577 2.040 -0.914 732 -67 -285
H19 2.606 2.553 0.116 -1944 4242 2472

## C=C/C=C(\CF)C(=O)CCl

Energy above the relaxed shape: 4767 meV

atom x y z Fx Fy Fz
C1 -1.956 2.193 -0.914 3520 427 -9816
C2 -0.913 1.356 -1.054 -825 -651 -270
C3 -0.367 0.433 -0.039 -18275 15412 4924
C4 0.479 -0.298 -0.143 17862 -17152 -3294
C5 1.214 -0.744 -1.515 28 4228 146
F6 0.320 -1.206 -2.516 1099 -300 1607
C7 0.968 -1.241 1.007 2206 -1531 -2566
O8 1.857 -2.122 0.843 -2454 2574 377
C9 0.288 -1.097 2.274 -2046 -3404 5420
Cl10 0.701 0.356 3.194 15 463 -259
H11 -2.329 2.377 -0.084 -3693 1674 7433
H12 -2.280 2.916 -1.891 837 -2309 2977
H13 -0.541 1.164 -2.036 376 197 -560
H14 -0.933 0.531 1.045 1380 59 -2677
H15 1.671 0.219 -1.985 -827 -1488 791
H16 2.090 -1.312 -1.201 -707 -1096 -758
H17 -0.852 -1.244 2.278 1599 747 -637
H18 0.538 -1.995 3.121 -95 2151 -2839